# Heats of reaction (calculated, isolated molecules, 298.15 K, from a machine-learned potential, ±0.4 kcal/mol)

{"reaction": "FC(Cl)CCl + water, O ⇌ OC(F)CCl + hydrogen chloride, Cl", "type": "exchange of chlorine for hydroxyl", "heat_of_reaction_kcal_per_mol": -4.4, "gibbs_energy_of_reaction_kcal_per_mol": -3.5, "log10_k": 2.6}
{"reaction": "FC(Cl)CCl + water, O ⇌ OCC(F)Cl + hydrogen chloride, Cl", "type": "exchange of chlorine for hydroxyl", "heat_of_reaction_kcal_per_mol": 3.3, "gibbs_energy_of_reaction_kcal_per_mol": 4.0, "log10_k": -2.9}
{"reaction": "FC(Cl)CCl ⇌ C=C(F)Cl + hydrogen chloride, Cl", "type": "loss of hydrogen chloride", "heat_of_reaction_kcal_per_mol": 15.1, "gibbs_energy_of_reaction_kcal_per_mol": 4.7, "log10_k": -3.4}
{"reaction": "FC(Cl)CCl ⇌ FC=CCl + hydrogen chloride, Cl", "type": "loss of hydrogen chloride", "heat_of_reaction_kcal_per_mol": 17.6, "gibbs_energy_of_reaction_kcal_per_mol": 7.0, "log10_k": -5.1}
{"reaction": "FC(Cl)CCl + methane, C ⇌ chloroethane, CCCl + FCCl", "type": "exchange of groups with methane", "heat_of_reaction_kcal_per_mol": 5.1, "gibbs_energy_of_reaction_kcal_per_mol": 2.9, "log10_k": -2.2}
{"reaction": "FC(Cl)CCl + chlorine, ClCl ⇌ FC(Cl)C(Cl)Cl + hydrogen chloride, Cl", "type": "chlorination of a saturated carbon", "heat_of_reaction_kcal_per_mol": -23.6, "gibbs_energy_of_reaction_kcal_per_mol": -22.9, "log10_k": 16.8}
{"reaction": "FC(Cl)CCl + methane, C ⇌ CC(F)Cl + chloromethane, CCl", "type": "exchange of groups with methane", "heat_of_reaction_kcal_per_mol": 0.9, "gibbs_energy_of_reaction_kcal_per_mol": -0.4, "log10_k": 0.3}
{"reaction": "FC(Cl)CCl + chlorine, ClCl ⇌ FC(Cl)(Cl)CCl + hydrogen chloride, Cl", "type": "chlorination of a saturated carbon", "heat_of_reaction_kcal_per_mol": -25.6, "gibbs_energy_of_reaction_kcal_per_mol": -24.7, "log10_k": 18.1}